Distorted molecules: calculated positions (Å) and forces (eV/Å, ±0.009); atoms in the order of the SMILES, hydrogens last

**C=CNC(=O)O**

Energy above the relaxed shape: 1.90 eV

C1: at (0.75, 1.16, 1.76); force (1.83, -1.74, -3.67)
C2: at (0.01, 0.52, 0.87); force (-4.88, 0.22, 4.18)
N3: at (0.29, -0.08, -0.30); force (-0.65, 1.61, 2.72)
C4: at (-0.59, -0.63, -1.03); force (-9.66, -5.30, -5.16)
O5: at (-1.88, -0.87, -0.90); force (5.22, 2.05, 1.21)
O6: at (-0.11, -1.16, -2.18); force (3.49, 1.22, 0.68)
H7: at (1.78, 1.07, 1.41); force (0.70, 1.08, 1.18)
H8: at (0.35, 1.36, 2.68); force (-0.26, 0.75, 1.76)
H9: at (-1.04, 0.31, 1.25); force (1.01, 0.26, -1.23)
H10: at (1.19, 0.00, -0.51); force (4.57, -0.14, -2.17)
H11: at (-0.69, -1.60, -2.78); force (-1.37, -0.02, 0.50)

**O=C[C@H](/C=C/S)Cc1ccccc1**

Energy above the relaxed shape: 7.76 eV

O1: at (2.78, -0.27, -2.71); force (6.92, 5.99, -2.68)
C2: at (1.98, -0.95, -2.34); force (-6.50, -5.90, 1.62)
C3: at (1.00, -0.54, -1.19); force (-3.08, -16.32, -5.81)
C4: at (-0.44, -0.78, -1.76); force (-0.70, 2.52, -2.37)
C5: at (-1.47, -1.57, -1.47); force (2.55, -1.95, 4.01)
S6: at (-3.12, -1.66, -1.95); force (-1.01, -6.43, 6.37)
C7: at (1.28, 0.53, -0.59); force (5.59, 13.79, 5.24)
C8: at (0.61, 0.72, 0.66); force (-2.98, 1.93, 3.02)
C9: at (1.11, 0.30, 1.83); force (-1.31, -2.73, 4.41)
C10: at (0.19, 0.07, 3.31); force (-1.74, 6.28, -12.82)
C11: at (-0.92, 0.92, 3.04); force (1.71, -4.00, 6.74)
C12: at (-1.37, 1.42, 1.85); force (-5.43, 2.48, 3.70)
C13: at (-0.65, 1.44, 0.79); force (1.49, -0.44, -6.17)
H14: at (1.86, -1.96, -2.95); force (-0.67, 0.87, 1.50)
H15: at (1.10, -1.47, -0.45); force (-0.06, 1.43, -1.23)
H16: at (-0.72, -0.09, -2.63); force (0.78, -0.49, 1.05)
H17: at (-1.22, -2.27, -0.55); force (-0.89, 1.02, -1.70)
H18: at (-2.99, -0.89, -2.76); force (0.71, 6.71, -7.10)
H19: at (1.02, 1.42, -1.18); force (0.08, 0.06, -0.33)
H20: at (2.42, 0.80, -0.31); force (-2.03, -1.35, -1.18)
H21: at (2.07, -0.15, 1.84); force (0.95, -0.52, 0.07)
H22: at (0.78, -0.26, 3.99); force (3.15, -2.21, 5.44)
H23: at (-1.39, 0.95, 4.08); force (-0.86, 0.78, -1.81)
H24: at (-2.47, 1.93, 2.05); force (3.01, -1.08, -1.28)
H25: at (-1.04, 1.87, -0.18); force (0.35, -0.44, 1.31)